Bond dissociation enthalpies (calculated, isolated molecules, 298.15 K, machine-learned potential, ±1.8 kJ/mol)

CC(C)CCC(Cl)C(=O)O

{"bond": "C-Cl", "radicals_formed": "CC(C)CC[CH]C(=O)O + [Cl]", "bond_dissociation_enthalpy_kj_per_mol": 309.7}
{"bond": "C-C", "radicals_formed": "[CH2]CC(C)C + O=C(O)[CH]Cl", "bond_dissociation_enthalpy_kj_per_mol": 343.6}
{"bond": "C-C", "radicals_formed": "CC(C)CC[CH]Cl + O=[C]O", "bond_dissociation_enthalpy_kj_per_mol": 360.0}
{"bond": "C-C", "radicals_formed": "C[CH]C + [CH2]CC(Cl)C(=O)O", "bond_dissociation_enthalpy_kj_per_mol": 365.0}
{"bond": "C-C", "radicals_formed": "[CH3] + C[CH]CCC(Cl)C(=O)O", "bond_dissociation_enthalpy_kj_per_mol": 368.3}
{"bond": "C-H", "radicals_formed": "CC(C)CC[C](Cl)C(=O)O + [H]", "bond_dissociation_enthalpy_kj_per_mol": 369.6}
{"bond": "C-C", "radicals_formed": "[CH2]C(C)C + [CH2]C(Cl)C(=O)O", "bond_dissociation_enthalpy_kj_per_mol": 373.0}
{"bond": "C-H", "radicals_formed": "C[C](C)CCC(Cl)C(=O)O + [H]", "bond_dissociation_enthalpy_kj_per_mol": 404.8}
{"bond": "C-H", "radicals_formed": "CC(C)C[CH]C(Cl)C(=O)O + [H]", "bond_dissociation_enthalpy_kj_per_mol": 407.1}
{"bond": "C-H", "radicals_formed": "CC(C)[CH]CC(Cl)C(=O)O + [H]", "bond_dissociation_enthalpy_kj_per_mol": 412.5}
{"bond": "C-H", "radicals_formed": "[CH2]C(C)CCC(Cl)C(=O)O + [H]", "bond_dissociation_enthalpy_kj_per_mol": 424.9}
{"bond": "C-O", "radicals_formed": "CC(C)CCC(Cl)[C]=O + [OH]", "bond_dissociation_enthalpy_kj_per_mol": 450.4}
{"bond": "O-H", "radicals_formed": "CC(C)CCC(Cl)C([O])=O + [H]", "bond_dissociation_enthalpy_kj_per_mol": 457.9}

CC(C)CCC(Cl)c1cccs1

{"bond": "C-Cl", "radicals_formed": "CC(C)CC[CH]c1cccs1 + [Cl]", "bond_dissociation_enthalpy_kj_per_mol": 291.0}
{"bond": "C-C", "radicals_formed": "[CH2]CC(C)C + Cl[CH]c1cccs1", "bond_dissociation_enthalpy_kj_per_mol": 315.5}
{"bond": "C-H", "radicals_formed": "CC(C)CC[C](Cl)c1cccs1 + [H]", "bond_dissociation_enthalpy_kj_per_mol": 348.6}
{"bond": "C-C", "radicals_formed": "C[CH]C + [CH2]CC(Cl)c1cccs1", "bond_dissociation_enthalpy_kj_per_mol": 367.5}
{"bond": "C-C", "radicals_formed": "[CH3] + C[CH]CCC(Cl)c1cccs1", "bond_dissociation_enthalpy_kj_per_mol": 369.1}
{"bond": "C-C", "radicals_formed": "[CH2]C(C)C + [CH2]C(Cl)c1cccs1", "bond_dissociation_enthalpy_kj_per_mol": 377.2}
{"bond": "C-H", "radicals_formed": "C[C](C)CCC(Cl)c1cccs1 + [H]", "bond_dissociation_enthalpy_kj_per_mol": 403.1}
{"bond": "C-H", "radicals_formed": "CC(C)C[CH]C(Cl)c1cccs1 + [H]", "bond_dissociation_enthalpy_kj_per_mol": 411.0}
{"bond": "C-H", "radicals_formed": "CC(C)[CH]CC(Cl)c1cccs1 + [H]", "bond_dissociation_enthalpy_kj_per_mol": 414.2}
{"bond": "C-H", "radicals_formed": "[CH2]C(C)CCC(Cl)c1cccs1 + [H]", "bond_dissociation_enthalpy_kj_per_mol": 426.5}
{"bond": "C-C", "radicals_formed": "CC(C)CC[CH]Cl + [c]1cccs1", "bond_dissociation_enthalpy_kj_per_mol": 440.6}
{"bond": "C-H", "radicals_formed": "CC(C)CCC(Cl)c1c[c]cs1 + [H]", "bond_dissociation_enthalpy_kj_per_mol": 483.8}
{"bond": "C-H", "radicals_formed": "CC(C)CCC(Cl)c1[c]ccs1 + [H]", "bond_dissociation_enthalpy_kj_per_mol": 484.1}
{"bond": "C-H", "radicals_formed": "CC(C)CCC(Cl)c1cc[c]s1 + [H]", "bond_dissociation_enthalpy_kj_per_mol": 492.0}

CC(Cl)CCC#N

{"bond": "C-C", "radicals_formed": "[CH2]C(C)Cl + [CH2]C#N", "bond_dissociation_enthalpy_kj_per_mol": 349.4}
{"bond": "C-Cl", "radicals_formed": "C[CH]CCC#N + [Cl]", "bond_dissociation_enthalpy_kj_per_mol": 358.7}
{"bond": "C-C", "radicals_formed": "C[CH]Cl + [CH2]CC#N", "bond_dissociation_enthalpy_kj_per_mol": 375.2}
{"bond": "C-C", "radicals_formed": "[CH3] + N#CCC[CH]Cl", "bond_dissociation_enthalpy_kj_per_mol": 375.2}
{"bond": "C-H", "radicals_formed": "CC(Cl)C[CH]C#N + [H]", "bond_dissociation_enthalpy_kj_per_mol": 392.7}
{"bond": "C-H", "radicals_formed": "C[C](Cl)CCC#N + [H]", "bond_dissociation_enthalpy_kj_per_mol": 404.4}
{"bond": "C-H", "radicals_formed": "CC(Cl)[CH]CC#N + [H]", "bond_dissociation_enthalpy_kj_per_mol": 418.8}
{"bond": "C-H", "radicals_formed": "[CH2]C(Cl)CCC#N + [H]", "bond_dissociation_enthalpy_kj_per_mol": 426.2}
{"bond": "C-C", "radicals_formed": "[CH2]CC(C)Cl + [C]#N", "bond_dissociation_enthalpy_kj_per_mol": 508.1}

CC(Cl)CCCN

{"bond": "C-C", "radicals_formed": "[CH2]CC(C)Cl + [CH2]N", "bond_dissociation_enthalpy_kj_per_mol": 345.7}
{"bond": "C-N", "radicals_formed": "[CH2]CCC(C)Cl + [NH2]", "bond_dissociation_enthalpy_kj_per_mol": 358.9}
{"bond": "C-Cl", "radicals_formed": "C[CH]CCCN + [Cl]", "bond_dissociation_enthalpy_kj_per_mol": 361.0}
{"bond": "C-C", "radicals_formed": "C[CH]Cl + [CH2]CCN", "bond_dissociation_enthalpy_kj_per_mol": 370.7}
{"bond": "C-C", "radicals_formed": "[CH3] + NCCC[CH]Cl", "bond_dissociation_enthalpy_kj_per_mol": 373.1}
{"bond": "C-C", "radicals_formed": "[CH2]C(C)Cl + [CH2]CN", "bond_dissociation_enthalpy_kj_per_mol": 376.1}
{"bond": "C-H", "radicals_formed": "CC(Cl)CC[CH]N + [H]", "bond_dissociation_enthalpy_kj_per_mol": 382.1}
{"bond": "C-H", "radicals_formed": "C[C](Cl)CCCN + [H]", "bond_dissociation_enthalpy_kj_per_mol": 402.9}
{"bond": "C-H", "radicals_formed": "CC(Cl)[CH]CCN + [H]", "bond_dissociation_enthalpy_kj_per_mol": 412.6}
{"bond": "C-H", "radicals_formed": "CC(Cl)C[CH]CN + [H]", "bond_dissociation_enthalpy_kj_per_mol": 415.2}
{"bond": "N-H", "radicals_formed": "CC(Cl)CCC[NH] + [H]", "bond_dissociation_enthalpy_kj_per_mol": 416.0}
{"bond": "C-H", "radicals_formed": "[CH2]C(Cl)CCCN + [H]", "bond_dissociation_enthalpy_kj_per_mol": 425.4}

CCC(Cl)C(C)C

{"bond": "C-Cl", "radicals_formed": "CC[CH]C(C)C + [Cl]", "bond_dissociation_enthalpy_kj_per_mol": 360.1}
{"bond": "C-C", "radicals_formed": "CC[CH]Cl + C[CH]C", "bond_dissociation_enthalpy_kj_per_mol": 361.8}
{"bond": "C-C", "radicals_formed": "C[CH]C(Cl)CC + [CH3]", "bond_dissociation_enthalpy_kj_per_mol": 362.7}
{"bond": "C-C", "radicals_formed": "[CH2]C + CC(C)[CH]Cl", "bond_dissociation_enthalpy_kj_per_mol": 366.1}
{"bond": "C-C", "radicals_formed": "[CH3] + [CH2]C(Cl)C(C)C", "bond_dissociation_enthalpy_kj_per_mol": 375.6}
{"bond": "C-H", "radicals_formed": "CCC(Cl)[C](C)C + [H]", "bond_dissociation_enthalpy_kj_per_mol": 397.1}
{"bond": "C-H", "radicals_formed": "CC[C](Cl)C(C)C + [H]", "bond_dissociation_enthalpy_kj_per_mol": 403.4}
{"bond": "C-H", "radicals_formed": "C[CH]C(Cl)C(C)C + [H]", "bond_dissociation_enthalpy_kj_per_mol": 409.4}
{"bond": "C-H", "radicals_formed": "[CH2]CC(Cl)C(C)C + [H]", "bond_dissociation_enthalpy_kj_per_mol": 426.2}
{"bond": "C-H", "radicals_formed": "[CH2]C(C)C(Cl)CC + [H]", "bond_dissociation_enthalpy_kj_per_mol": 426.3}

CCC(Cl)C(F)(F)F

{"bond": "C-Cl", "radicals_formed": "CC[CH]C(F)(F)F + [Cl]", "bond_dissociation_enthalpy_kj_per_mol": 344.7}
{"bond": "C-C", "radicals_formed": "[CH2]C + FC(F)(F)[CH]Cl", "bond_dissociation_enthalpy_kj_per_mol": 376.4}
{"bond": "C-C", "radicals_formed": "[CH3] + [CH2]C(Cl)C(F)(F)F", "bond_dissociation_enthalpy_kj_per_mol": 380.0}
{"bond": "C-C", "radicals_formed": "CC[CH]Cl + F[C](F)F", "bond_dissociation_enthalpy_kj_per_mol": 396.6}
{"bond": "C-H", "radicals_formed": "CC[C](Cl)C(F)(F)F + [H]", "bond_dissociation_enthalpy_kj_per_mol": 408.8}
{"bond": "C-H", "radicals_formed": "C[CH]C(Cl)C(F)(F)F + [H]", "bond_dissociation_enthalpy_kj_per_mol": 412.8}
{"bond": "C-H", "radicals_formed": "[CH2]CC(Cl)C(F)(F)F + [H]", "bond_dissociation_enthalpy_kj_per_mol": 427.3}
{"bond": "C-F", "radicals_formed": "CCC(Cl)[C](F)F + [F]", "bond_dissociation_enthalpy_kj_per_mol": 523.7}

CCC(Cl)C(F)F

{"bond": "C-Cl", "radicals_formed": "CC[CH]C(F)F + [Cl]", "bond_dissociation_enthalpy_kj_per_mol": 351.7}
{"bond": "C-C", "radicals_formed": "[CH2]C + FC(F)[CH]Cl", "bond_dissociation_enthalpy_kj_per_mol": 375.1}
{"bond": "C-C", "radicals_formed": "[CH3] + [CH2]C(Cl)C(F)F", "bond_dissociation_enthalpy_kj_per_mol": 378.7}
{"bond": "C-C", "radicals_formed": "CC[CH]Cl + F[CH]F", "bond_dissociation_enthalpy_kj_per_mol": 382.4}
{"bond": "C-H", "radicals_formed": "CC[C](Cl)C(F)F + [H]", "bond_dissociation_enthalpy_kj_per_mol": 406.3}
{"bond": "C-H", "radicals_formed": "C[CH]C(Cl)C(F)F + [H]", "bond_dissociation_enthalpy_kj_per_mol": 412.0}
{"bond": "C-H", "radicals_formed": "CCC(Cl)[C](F)F + [H]", "bond_dissociation_enthalpy_kj_per_mol": 421.9}
{"bond": "C-H", "radicals_formed": "[CH2]CC(Cl)C(F)F + [H]", "bond_dissociation_enthalpy_kj_per_mol": 426.8}
{"bond": "C-F", "radicals_formed": "CCC(Cl)[CH]F + [F]", "bond_dissociation_enthalpy_kj_per_mol": 497.8}

CCC(Cl)C(N)=O

{"bond": "C-Cl", "radicals_formed": "CC[CH]C(N)=O + [Cl]", "bond_dissociation_enthalpy_kj_per_mol": 332.0}
{"bond": "C-C", "radicals_formed": "[CH2]C + NC(=O)[CH]Cl", "bond_dissociation_enthalpy_kj_per_mol": 349.8}
{"bond": "C-C", "radicals_formed": "CC[CH]Cl + N[C]=O", "bond_dissociation_enthalpy_kj_per_mol": 354.9}
{"bond": "C-H", "radicals_formed": "CC[C](Cl)C(N)=O + [H]", "bond_dissociation_enthalpy_kj_per_mol": 379.0}
{"bond": "C-C", "radicals_formed": "[CH3] + [CH2]C(Cl)C(N)=O", "bond_dissociation_enthalpy_kj_per_mol": 381.9}
{"bond": "C-H", "radicals_formed": "C[CH]C(Cl)C(N)=O + [H]", "bond_dissociation_enthalpy_kj_per_mol": 414.3}
{"bond": "C-N", "radicals_formed": "CCC(Cl)[C]=O + [NH2]", "bond_dissociation_enthalpy_kj_per_mol": 421.5}
{"bond": "C-H", "radicals_formed": "[CH2]CC(Cl)C(N)=O + [H]", "bond_dissociation_enthalpy_kj_per_mol": 427.7}
{"bond": "N-H", "radicals_formed": "CCC(Cl)C([NH])=O + [H]", "bond_dissociation_enthalpy_kj_per_mol": 479.0}